**Vibrations of NC[C@H]1CC[C@H]2CCN[C@H]2[C@@H]1O, C9H18N2O, calculated (isolated molecules, harmonic)**

Frequencies (harmonic, cm-1): 75, 88, 106, 131, 212, 245, 259, 275, 298, 334, 373, 416, 474, 497, 529, 585, 597, 671, 720, 806, 832, 844, 875, 883, 899, 932, 938, 942, 977, 992, 1029, 1045, 1071, 1094, 1108, 1121, 1123, 1135, 1146, 1187, 1206, 1235, 1243, 1252, 1290, 1301, 1304, 1317, 1322, 1342, 1352, 1362, 1367, 1378, 1391, 1403, 1420, 1422, 1455, 1466, 1493, 1502, 1507, 1510, 1528, 1662, 2986, 3005, 3014, 3026, 3028, 3039, 3056, 3060, 3064, 3066, 3072, 3086, 3095, 3116, 3501, 3538, 3586, 3758
Zero-point energy: 723.7 kJ/mol
Entropy at 298.15 K (vibrations below 60 cm^-1 counted as 60): 434.3 J/(mol K)
Rotational constants (GHz): 1.420, 0.770, 0.625